Calculated positions (bohr) and forces (hartree/bohr, ±0.00018), a distorted molecule. Atoms in the order of the SMILES, hydrogens last

## CC(=O)NC/N=C\S(C)(=O)=O

Energy above the relaxed shape: 0.1563 hartree

Positions:
C1 4.549 4.207 1.752
C2 2.962 1.870 0.998
O3 1.079 1.458 2.534
N4 3.285 0.796 -0.932
C5 1.671 -1.224 -1.721
N6 -0.407 -0.040 -3.172
C7 -2.746 -0.774 -2.639
S8 -3.911 -3.165 -0.728
C9 -4.096 -1.967 2.366
O10 -1.982 -5.469 -0.690
O11 -6.279 -3.893 -1.481
H12 5.803 3.956 3.317
H13 5.998 5.015 -0.163
H14 3.272 6.016 2.417
H15 4.600 1.545 -2.222
H16 1.252 -2.323 -0.056
H17 2.789 -2.431 -3.345
H18 -4.376 0.223 -3.820
H19 -2.356 -0.963 2.635
H20 -4.531 -3.324 3.531
H21 -5.648 -0.220 2.289

Forces:
C1 0.0092 0.0634 -0.0572
C2 -0.0874 0.1440 0.2531
O3 0.0468 -0.0050 -0.0386
N4 0.0724 -0.0863 -0.2140
C5 0.0255 -0.0240 -0.0627
N6 -0.0580 -0.0314 0.0349
C7 0.0255 0.0637 -0.0632
S8 0.1306 -0.1151 0.0597
C9 -0.0131 0.1382 -0.0834
O10 -0.0542 0.0956 -0.0015
O11 -0.0917 -0.0079 -0.0401
H12 0.0075 -0.0118 0.0070
H13 -0.0446 -0.0244 0.0585
H14 0.0267 -0.0523 -0.0248
H15 -0.0218 -0.0166 0.0214
H16 -0.0079 -0.0065 -0.0033
H17 -0.0272 0.0257 0.0469
H18 0.0350 -0.0234 0.0272
H19 0.0153 -0.0005 0.0131
H20 -0.0232 -0.0742 0.0635
H21 0.0347 -0.0513 0.0035

Bond to hydrogen, length, relaxed length, force on H away from its neighbour:
C1–H12 2.021 2.058 0.0115
C1–H13 2.534 2.055 -0.0775
C1–H14 2.312 2.052 -0.0628
N4–H15 1.989 1.897 -0.0346
C5–H16 2.039 2.048 0.0024
C5–H17 2.312 2.056 -0.0595
C7–H18 2.246 2.057 -0.0501
C9–H19 2.027 2.060 0.0146
C9–H20 1.841 2.058 0.1004
C9–H21 2.338 2.053 -0.0615